## Vibrations of COC(=O)[C@@H]1C[C@H]1OC, C6H10O3 (calculated, isolated molecules, harmonic)

Frequencies (harmonic, cm-1): 49, 101, 120, 146, 156, 203, 208, 304, 333, 381, 445, 492, 699, 744, 829, 865, 906, 970, 980, 1056, 1076, 1087, 1106, 1142, 1177, 1186, 1189, 1206, 1229, 1247, 1271, 1372, 1427, 1471, 1481, 1496, 1501, 1506, 1509, 1517, 1778, 3009, 3066, 3071, 3134, 3148, 3150, 3159, 3180, 3215, 3262
Zero-point energy: 99.1 kcal/mol
Entropy at 298.15 K (vibrations below 60 cm^-1 counted as 60): 407.7 J/(mol K)
Rotational constants (GHz): 3.286, 0.896, 0.796